**Calculated bond dissociation enthalpy by substituent (isolated molecules, 298.15 K, ±0.5 kcal/mol)**

| substituent | molecule | product | bond dissociation enthalpy (kcal/mol) |
| --- | --- | --- | --- |
| acetyl | CC(=O)c1cccnc1O | CC(=O)c1cc[c]nc1O + [H] | 106.8 |
| carboxy | O=C(O)c1cccnc1O | O=C(O)c1cc[c]nc1O + [H] | 107.1 |
| methylsulfonyl | CS(=O)(=O)c1cccnc1O | CS(=O)(=O)c1cc[c]nc1O + [H] | 107.5 |
| aminomethyl | NCc1cccnc1O | NCc1cc[c]nc1O + [H] | 107.7 |
| nitro | O=[N+]([O-])c1cccnc1O | O=[N+]([O-])c1cc[c]nc1O + [H] | 107.8 |
| isopropyl | CC(C)c1cccnc1O | CC(C)c1cc[c]nc1O + [H] | 108.4 |
| H | Oc1ccccn1 | Oc1ccc[c]n1 + [H] | 108.5 |
| ethyl | CCc1cccnc1O | CCc1cc[c]nc1O + [H] | 108.8 |
| methylthio | CSc1cccnc1O | CSc1cc[c]nc1O + [H] | 108.9 |
| tert-butyl | CC(C)(C)c1cccnc1O | CC(C)(C)c1cc[c]nc1O + [H] | 108.9 |
| cyclopropyl | Oc1ncccc1C1CC1 | Oc1n[c]ccc1C1CC1 + [H] | 108.9 |
| benzyl | Oc1ncccc1Cc1ccccc1 | Oc1n[c]ccc1Cc1ccccc1 + [H] | 108.9 |
| methyl | Cc1cccnc1O | Cc1cc[c]nc1O + [H] | 108.9 |
| cyano | N#Cc1cccnc1O | N#Cc1cc[c]nc1O + [H] | 109.1 |
| hydroxymethyl | OCc1cccnc1O | OCc1cc[c]nc1O + [H] | 109.1 |
| bromo | Oc1ncccc1Br | Oc1n[c]ccc1Br + [H] | 109.2 |
| chloro | Oc1ncccc1Cl | Oc1n[c]ccc1Cl + [H] | 109.3 |
| methoxy | COc1cccnc1O | COc1cc[c]nc1O + [H] | 109.7 |
| fluoro | Oc1ncccc1F | Oc1n[c]ccc1F + [H] | 109.7 |
| acetamido | CC(=O)Nc1cccnc1O | CC(=O)Nc1cc[c]nc1O + [H] | 109.9 |

| substituent | molecule | product | bond dissociation enthalpy (kcal/mol) |
| --- | --- | --- | --- |
| phenyl | CC(Cc1ccccc1)N(C)C | C[CH]N(C)C + [CH2]c1ccccc1 | 68.6 |
| dimethylamino | CC(CN(C)C)N(C)C | C[CH]N(C)C + [CH2]N(C)C | 71.2 |
| methylthio | CSCC(C)N(C)C | [CH2]SC + C[CH]N(C)C | 72.6 |
| formyl | CC(CC=O)N(C)C | C[CH]N(C)C + [CH2]C=O | 74.3 |
| cyano | CC(CC#N)N(C)C | C[CH]N(C)C + [CH2]C#N | 74.7 |
| mercapto | CC(CS)N(C)C | C[CH]N(C)C + [CH2]S | 75.7 |
| acetyl | CC(=O)CC(C)N(C)C | [CH2]C(C)=O + C[CH]N(C)C | 75.7 |
| acetamido | CC(=O)NCC(C)N(C)C | [CH2]NC(C)=O + C[CH]N(C)C | 76.7 |
| methoxy | COCC(C)N(C)C | [CH2]OC + C[CH]N(C)C | 76.9 |
| methoxycarbonyl | COC(=O)CC(C)N(C)C | [CH2]C(=O)OC + C[CH]N(C)C | 77.6 |
| chloro | CC(CCl)N(C)C | C[CH]N(C)C + [CH2]Cl | 79.3 |
| carboxy | CC(CC(=O)O)N(C)C | C[CH]N(C)C + [CH2]C(=O)O | 79.4 |
| ethyl | CCCC(C)N(C)C | [CH2]CC + C[CH]N(C)C | 79.9 |
| hydroxy | CC(CO)N(C)C | C[CH]N(C)C + [CH2]O | 80.5 |
| bromo | CC(CBr)N(C)C | C[CH]N(C)C + [CH2]Br | 80.5 |
| aminomethyl | CC(CCN)N(C)C | C[CH]N(C)C + [CH2]CN | 81.1 |
| nitro | CC(C[N+](=O)[O-])N(C)C | C[CH]N(C)C + [CH2][N+](=O)[O-] | 82.2 |
| trifluoromethyl | CC(CC(F)(F)F)N(C)C | C[CH]N(C)C + [CH2]C(F)(F)F | 82.7 |
| hydroxymethyl | CC(CCO)N(C)C | C[CH]N(C)C + [CH2]CO | 84.0 |
| methylsulfonyl | CC(CS(C)(=O)=O)N(C)C | C[CH]N(C)C + [CH2]S(C)(=O)=O | 85.1 |

| substituent | molecule | product | bond dissociation enthalpy (kcal/mol) |
| --- | --- | --- | --- |
| amino | CC(=O)CC(=O)CN | CC(=O)CC(=O)[CH]N + [H] | 75.4 |
| hydroxy | CC(=O)CC(=O)CO | CC(=O)CC(=O)[CH]O + [H] | 80.1 |
| acetamido | CC(=O)CC(=O)CNC(C)=O | CC(=O)CC(=O)[CH]NC(C)=O + [H] | 80.6 |
| phenyl | CC(=O)CC(=O)Cc1ccccc1 | CC(=O)CC(=O)[CH]c1ccccc1 + [H] | 83.9 |
| methylthio | CSCC(=O)CC(C)=O | CS[CH]C(=O)CC(C)=O + [H] | 84.1 |
| ethynyl | C#CCC(=O)CC(C)=O | C#C[CH]C(=O)CC(C)=O + [H] | 85.1 |
| formyl | CC(=O)CC(=O)CC=O | CC(=O)CC(=O)[CH]C=O + [H] | 90.1 |
| cyano | CC(=O)CC(=O)CC#N | CC(=O)CC(=O)[CH]C#N + [H] | 90.6 |
| chloro | CC(=O)CC(=O)CCl | CC(=O)CC(=O)[CH]Cl + [H] | 90.6 |
| fluoro | CC(=O)CC(=O)CF | CC(=O)CC(=O)[CH]F + [H] | 91.6 |
| benzyl | CC(=O)CC(=O)CCc1ccccc1 | CC(=O)CC(=O)[CH]Cc1ccccc1 + [H] | 91.7 |
| ethyl | CCCC(=O)CC(C)=O | CC[CH]C(=O)CC(C)=O + [H] | 91.7 |
| bromo | CC(=O)CC(=O)CBr | CC(=O)CC(=O)[CH]Br + [H] | 91.8 |
| methoxycarbonyl | COC(=O)CC(=O)CC(C)=O | COC(=O)[CH]C(=O)CC(C)=O + [H] | 92.1 |
| isopropyl | CC(=O)CC(=O)CC(C)C | CC(=O)CC(=O)[CH]C(C)C + [H] | 92.1 |
| carboxy | CC(=O)CC(=O)CC(=O)O | CC(=O)CC(=O)[CH]C(=O)O + [H] | 92.3 |
| aminomethyl | CC(=O)CC(=O)CCN | CC(=O)CC(=O)[CH]CN + [H] | 93.3 |
| hydroxymethyl | CC(=O)CC(=O)CCO | CC(=O)CC(=O)[CH]CO + [H] | 93.5 |
| nitro | CC(=O)CC(=O)C[N+](=O)[O-] | CC(=O)CC(=O)[CH][N+](=O)[O-] + [H] | 94.9 |
| trifluoromethyl | CC(=O)CC(=O)CC(F)(F)F | CC(=O)CC(=O)[CH]C(F)(F)F + [H] | 99.2 |